## Isomers, computed (gas phase, 298.15 K)

### C8H13N (±0.8 kJ/mol)

isomer: ΔH relative to the lowest isomer listed (kJ/mol)
CC#C[C@H]1N[C@H]1C(C)C: 2.8
CC#C[C@H]1N[C@@H]1C(C)C: 0.0

### C7H7NS (±0.8 kJ/mol)

C#C[C@H]1C[C@@H](C#N)CS1: 2.7
C#C[C@H]1C[C@H](C#N)CS1: 0.0

### C5H9NO3 (±0.8 kJ/mol)

CO/C(CO)=N\CC=O: 3.2
CO/C(CO)=N/CC=O: 0.0

### C15H11N5O3 (±4 kJ/mol)

c1ccc(OCn2nnnc2Oc2cccc3oncc23)cc1: 373.1
COc1cc(Oc2c[nH]nc2C#Cc2ccnnc2)cnc1O: 449.4
COC(=O)c1cccc2ncnc(C(=O)Nc3ccnnc3)c12: 87.8
O=C(Oc1cncn1CC(=O)c1cnncn1)c1ccccc1: 199.6
COC(=O)c1cc2ncncc2cc1C(=O)c1nccc(N)n1: 0.0

### C12H9F3 (±3 kJ/mol)

C=CC=C=Cc1ccc(C(F)(F)F)cc1: 103.8
FC(F)(F)c1ccc(C2C=CC=C2)cc1: 0.0
C#C/C=C\Cc1ccc(C(F)(F)F)cc1: 121.8

### C8H16F3NOSSi (±1 kJ/mol)

C[Si](C)(C)[C@H]1CNCS[C@H]1OC(F)(F)F: 0.0
C[Si](C)(C)[C@H]1CNCS[C@@H]1OC(F)(F)F: 2.6

### C8H12N4O4S (±1.1 kJ/mol)

NS(=O)(=O)[C@]1(C=O)CCC[C@H]1Oc1nc[nH]n1: 1.3
NS(=O)(=O)[C@]1(C=O)CCC[C@@H]1Oc1nc[nH]n1: 0.0

### C15H27Br3N3OP (±1.4 kJ/mol)

C[C@H]1C[C@H](Br)[C@]23C[C@@H](P(C)C)N[C@H]2NCC(Br)(Br)N[C@@H]3[C@]1(C)O: 1.4
C[C@H]1C[C@H](Br)[C@@]23C[C@H](P(C)C)N[C@H]2NCC(Br)(Br)N[C@@H]3[C@@]1(C)O: 74.0
C[C@H]1C[C@H](Br)[C@@]23C[C@H](P(C)C)N[C@@H]2NCC(Br)(Br)N[C@@H]3[C@]1(C)O: 0.1
C[C@H]1C[C@H](Br)[C@@]23C[C@H](P(C)C)N[C@@H]2NCC(Br)(Br)N[C@H]3[C@@]1(C)O: 0.0